Electron affinities of radicals (calculated, gas phase, 298.15 K, machine-learned potential, ±0.02 eV)

radical	anion	electron affinity (eV)
CSc1cnccc1C([O])=O	CSc1cnccc1C(=O)[O-]	3.637